**Reaction energies, computed (isolated molecules, 298.15 K, machine-learned potential, ±0.7 kcal/mol)**

reaction,heat of reaction (kcal/mol)
C=CC(=C)c1ccc(C)cc1 + [H][H] ⇌ C=CC(C)c1ccc(C)cc1,-25.2
C=CC(=C)c1ccc(C)cc1 + Br ⇌ C=C(CCBr)c1ccc(C)cc1,-15.2